Calculated vibrations of COC(=O)CC(=O)/C=C(\O)OC, C7H10O5 (gas phase, harmonic):

Frequencies (harmonic, cm-1): 24, 28, 71, 97, 148, 157, 161, 166, 205, 216, 284, 294, 362, 418, 452, 528, 618, 671, 706, 754, 786, 810, 888, 942, 954, 993, 1059, 1083, 1146, 1152, 1184, 1185, 1186, 1198, 1220, 1225, 1281, 1343, 1399, 1464, 1476, 1481, 1497, 1502, 1508, 1509, 1540, 1638, 1695, 1793, 2282, 3066, 3071, 3085, 3149, 3157, 3158, 3183, 3188, 3256
Zero-point energy: 449.2 kJ/mol
Entropy at 298.15 K (vibrations below 60 cm^-1 counted as 60): 472.2 J/(mol K)
Rotational constants (GHz): 1.721, 0.454, 0.405